Bond dissociation enthalpies (computed, gas phase, 298.15 K, from a machine-learned potential, ±0.6 kcal/mol)

NC(=O)NOC(F)(F)F

bond: radicals formed; bond dissociation enthalpy (kcal/mol)
- C-N: [NH2] + O=[C]NOC(F)(F)F; 100.8
- C-N: N[C]=O + [NH]OC(F)(F)F; 79.7
- N-O: [NH]C(N)=O + [O]C(F)(F)F; 67.8
- C-O: NC(=O)N[O] + F[C](F)F; 70.3
- C-F: NC(=O)NO[C](F)F + [F]; 129.0
- N-H: [NH]C(=O)NOC(F)(F)F + [H]; 113.5
- N-H: NC(=O)[N]OC(F)(F)F + [H]; 92.7

COCC(C)(CC1SCCN1B(O)O)c1ncsc1SC

- C-O: [CH3] + CSc1scnc1C(C)(C[O])CC1SCCN1B(O)O; 82.7
- C-O: C[O] + [CH2]C(C)(CC1SCCN1B(O)O)c1ncsc1SC; 85.8
- C-C: [CH2]OC + CSc1scnc1[C](C)CC1SCCN1B(O)O; 72.4
- C-C: COC[C](CC1SCCN1B(O)O)c1ncsc1SC + [CH3]; 75.0
- C-C: COC[C](C)c1ncsc1SC + [CH2]C1SCCN1B(O)O; 76.2
- C-C: [CH2]C(C)(COC)c1ncsc1SC + OB(O)N1[CH]SCC1; 79.7
- B-N: COCC(C)(CC1[N]CCS1)c1ncsc1SC + O[B]O; 115.6
- B-O: COCC(C)(CC1SCCN1[B]O)c1ncsc1SC + [OH]; 145.0
- C-C: COC[C](C)CC1SCCN1B(O)O + CSc1[c]ncs1; 103.4
- C-S: COCC(C)(CC1SCCN1B(O)O)c1[c]scn1 + C[S]; 88.2
- C-S: COCC(C)(CC1SCCN1B(O)O)c1ncsc1[S] + [CH3]; 63.0
- C-H: [CH2]OCC(C)(CC1SCCN1B(O)O)c1ncsc1SC + [H]; 96.1
- C-H: CO[CH]C(C)(CC1SCCN1B(O)O)c1ncsc1SC + [H]; 94.0
- C-H: [CH2]C(COC)(CC1SCCN1B(O)O)c1ncsc1SC + [H]; 101.1
- C-H: COCC(C)([CH]C1SCCN1B(O)O)c1ncsc1SC + [H]; 98.1
- C-H: COCC(C)(C[C]1SCCN1B(O)O)c1ncsc1SC + [H]; 88.2
- C-H: COCC(C)(CC1S[CH]CN1B(O)O)c1ncsc1SC + [H]; 92.4
- C-H: COCC(C)(CC1SC[CH]N1B(O)O)c1ncsc1SC + [H]; 90.6
- O-H: COCC(C)(CC1SCCN1B([O])O)c1ncsc1SC + [H]; 114.4
- C-H: COCC(C)(CC1SCCN1B(O)O)c1n[c]sc1SC + [H]; 109.0
- C-H: [CH2]Sc1scnc1C(C)(COC)CC1SCCN1B(O)O + [H]; 95.3

O=C(O)c1c[nH]c(C(F)(F)F)n1

- C-O: O=[C]c1c[nH]c(C(F)(F)F)n1 + [OH]; 110.9
- C-C: O=[C]O + FC(F)(F)c1n[c]c[nH]1; 111.9
- C-C: O=C(O)c1c[nH][c]n1 + F[C](F)F; 111.5
- C-F: O=C(O)c1c[nH]c([C](F)F)n1 + [F]; 119.4
- O-H: [O]C(=O)c1c[nH]c(C(F)(F)F)n1 + [H]; 111.6
- C-H: O=C(O)c1[c][nH]c(C(F)(F)F)n1 + [H]; 123.2
- N-H: O=C(O)C1=C[N]C(C(F)(F)F)=N1 + [H]; 102.1

C=CC(C)CC(C)=O

- C-C: [CH]=C + C[CH]CC(C)=O; 99.0
- C-C: C=C[CH]CC(C)=O + [CH3]; 75.0
- C-C: C=C[CH]C + [CH2]C(C)=O; 68.2
- C-C: [CH2]C(C)C=C + C[C]=O; 83.9
- C-C: C=CC(C)C[C]=O + [CH3]; 84.3
- C-H: [CH]=CC(C)CC(C)=O + [H]; 110.6
- C-H: C=[C]C(C)CC(C)=O + [H]; 107.6
- C-H: C=C[C](C)CC(C)=O + [H]; 82.7
- C-H: [CH2]C(C=C)CC(C)=O + [H]; 102.2
- C-H: C=CC(C)[CH]C(C)=O + [H]; 92.4
- C-H: [CH2]C(=O)CC(C)C=C + [H]; 96.4

COc1ccc(-c2ccn[nH]2)cc1

- C-O: [CH3] + [O]c1ccc(-c2ccn[nH]2)cc1; 62.6
- C-O: C[O] + [c]1ccc(-c2ccn[nH]2)cc1; 102.2
- C-C: COc1cc[c]cc1 + [c]1ccn[nH]1; 126.7
- C-H: [CH2]Oc1ccc(-c2ccn[nH]2)cc1 + [H]; 97.7
- C-H: COc1[c]cc(-c2ccn[nH]2)cc1 + [H]; 112.7
- C-H: COc1c[c]c(-c2ccn[nH]2)cc1 + [H]; 111.8
- C-H: COc1ccc(-c2[c]cn[nH]2)cc1 + [H]; 120.3
- C-H: COc1ccc(-c2c[c]n[nH]2)cc1 + [H]; 117.2
- N-H: COc1ccc(C2=CC=N[N]2)cc1 + [H]; 98.5

CC(=O)NCC(=O)Nc1cccc(S)c1

- C-C: [CH3] + O=[C]NCC(=O)Nc1cccc(S)c1; 91.4
- C-N: C[C]=O + [NH]CC(=O)Nc1cccc(S)c1; 96.4
- C-N: CC([NH])=O + [CH2]C(=O)Nc1cccc(S)c1; 94.6
- C-C: [CH2]NC(C)=O + O=[C]Nc1cccc(S)c1; 84.2
- C-N: CC(=O)NC[C]=O + [NH]c1cccc(S)c1; 88.2
- C-N: CC(=O)NCC([NH])=O + Sc1c[c]ccc1; 113.3
- C-S: CC(=O)NCC(=O)Nc1c[c]ccc1 + [SH]; 88.0
- C-H: [CH2]C(=O)NCC(=O)Nc1cccc(S)c1 + [H]; 98.5
- N-H: CC(=O)[N]CC(=O)Nc1cccc(S)c1 + [H]; 108.8
- C-H: CC(=O)N[CH]C(=O)Nc1cccc(S)c1 + [H]; 85.5
- N-H: CC(=O)NCC(=O)[N]c1cccc(S)c1 + [H]; 102.2
- C-H: CC(=O)NCC(=O)Nc1[c]ccc(S)c1 + [H]; 114.4
- C-H: CC(=O)NCC(=O)Nc1c[c]cc(S)c1 + [H]; 112.8
- C-H: CC(=O)NCC(=O)Nc1cc[c]c(S)c1 + [H]; 114.0
- S-H: CC(=O)NCC(=O)Nc1cccc([S])c1 + [H]; 80.7
- C-H: CC(=O)NCC(=O)Nc1[c]c(S)ccc1 + [H]; 113.1

COCP(C)C12CCCOC1CCCS2

- C-O: [CH3] + CP(C[O])C12CCCOC1CCCS2; 75.7
- C-O: C[O] + [CH2]P(C)C12CCCOC1CCCS2; 77.2
- C-P: [CH2]OC + C[P]C12CCCOC1CCCS2; 65.2
- C-P: COC[P]C12CCCOC1CCCS2 + [CH3]; 73.3
- C-P: COC[P]C + C1COC2CCCS[C]2C1; 64.5
- C-H: [CH2]OCP(C)C12CCCOC1CCCS2 + [H]; 96.4
- C-H: CO[CH]P(C)C12CCCOC1CCCS2 + [H]; 89.6
- C-H: [CH2]P(COC)C12CCCOC1CCCS2 + [H]; 97.7
- C-H: COCP(C)C12[CH]CCOC1CCCS2 + [H]; 97.3
- C-H: COCP(C)C12C[CH]COC1CCCS2 + [H]; 100.1
- C-H: COCP(C)C12CC[CH]OC1CCCS2 + [H]; 97.1
- C-H: COCP(C)C12CCCO[C]1CCCS2 + [H]; 92.9
- C-H: COCP(C)C12CCCOC1[CH]CCS2 + [H]; 100.0
- C-H: COCP(C)C12CCCOC1C[CH]CS2 + [H]; 98.5
- C-H: COCP(C)C12CCCOC1CC[CH]S2 + [H]; 93.5

CC(=O)OCCc1cccc(Br)c1

- C-C: [CH3] + O=[C]OCCc1cccc(Br)c1; 94.6
- C-O: C[C]=O + [O]CCc1cccc(Br)c1; 100.2
- C-O: CC([O])=O + [CH2]Cc1cccc(Br)c1; 89.8
- C-C: [CH2]OC(C)=O + [CH2]c1cccc(Br)c1; 77.9
- C-C: [CH2]COC(C)=O + Brc1c[c]ccc1; 104.3
- C-Br: CC(=O)OCCc1c[c]ccc1 + [Br]; 82.2
- C-H: [CH2]C(=O)OCCc1cccc(Br)c1 + [H]; 98.5
- C-H: CC(=O)O[CH]Cc1cccc(Br)c1 + [H]; 98.6
- C-H: CC(=O)OC[CH]c1cccc(Br)c1 + [H]; 90.0
- C-H: CC(=O)OCCc1[c]ccc(Br)c1 + [H]; 113.2
- C-H: CC(=O)OCCc1c[c]cc(Br)c1 + [H]; 112.8
- C-H: CC(=O)OCCc1cc[c]c(Br)c1 + [H]; 114.3
- C-H: CC(=O)OCCc1[c]c(Br)ccc1 + [H]; 113.9